Geometry and vibrations (computed, isolated molecules, Å, at the energy minimum)

C#Cc1cccc(C(=O)OCCl)c1, C10H7ClO2

Frequencies (harmonic, cm-1): 28, 46, 79, 111, 133, 167, 190, 301, 344, 359, 416, 439, 458, 500, 551, 563, 634, 665, 679, 696, 749, 771, 777, 829, 866, 945, 953, 1006, 1015, 1027, 1047, 1113, 1125, 1188, 1200, 1296, 1300, 1307, 1340, 1380, 1461, 1485, 1516, 1626, 1652, 1801, 2170, 3126, 3196, 3208, 3210, 3216, 3226, 3461
Zero-point energy: 376.5 kJ/mol
Entropy at 298.15 K (vibrations below 60 cm^-1 counted as 60): 455.0 J/(mol K)
Rotational constants (GHz): 1.795, 0.311, 0.279

20
C#Cc1cccc(C(=O)OCCl)c1 C10H7ClO2
C 2.77 -1.72 -3.26
C 1.98 -1.54 -2.36
C 1.05 -1.34 -1.29
C 0.43 -2.43 -0.67
C -0.47 -2.23 0.36
C -0.78 -0.94 0.78
C -0.17 0.15 0.17
C -0.46 1.55 0.57
O 0.07 2.52 0.11
O -1.42 1.61 1.53
C -1.72 2.90 1.99
Cl -0.61 3.38 3.29
C 0.74 -0.04 -0.87
H 3.45 -1.87 -4.05
H 0.68 -3.43 -1.01
H -0.94 -3.08 0.83
H -1.48 -0.78 1.59
H -1.62 3.63 1.20
H -2.71 2.86 2.41
H 1.21 0.81 -1.33

C#Cc1cccc(C(=O)OCS(C)(=O)=O)c1, C11H10O4S

Frequencies (harmonic, cm-1): 22, 29, 39, 78, 112, 130, 156, 178, 213, 217, 245, 276, 336, 358, 361, 422, 434, 459, 459, 497, 526, 559, 564, 636, 666, 679, 695, 701, 758, 767, 808, 830, 872, 944, 955, 956, 970, 1008, 1012, 1015, 1052, 1114, 1134, 1180, 1190, 1210, 1281, 1298, 1307, 1341, 1350, 1364, 1390, 1444, 1453, 1462, 1464, 1515, 1625, 1652, 1785, 2170, 3066, 3094, 3170, 3172, 3186, 3197, 3211, 3215, 3226, 3461
Zero-point energy: 500.8 kJ/mol
Entropy at 298.15 K (vibrations below 60 cm^-1 counted as 60): 519.7 J/(mol K)
Rotational constants (GHz): 1.298, 0.209, 0.194

26
C#Cc1cccc(C(=O)OCS(C)(=O)=O)c1 C11H10O4S
C 4.94 1.75 -1.57
C 3.89 1.17 -1.60
C 2.63 0.48 -1.64
C 2.43 -0.58 -2.53
C 1.22 -1.25 -2.56
C 0.18 -0.87 -1.72
C 0.37 0.20 -0.84
C -0.69 0.64 0.10
O -0.56 1.51 0.93
O -1.84 -0.05 -0.08
C -2.91 0.29 0.78
S -3.03 -0.83 2.18
C -1.60 -0.50 3.15
O -4.19 -0.38 2.90
O -2.95 -2.17 1.69
C 1.59 0.87 -0.79
H 5.87 2.26 -1.54
H 3.24 -0.88 -3.18
H 1.08 -2.07 -3.25
H -0.76 -1.38 -1.74
H -3.83 0.14 0.23
H -2.82 1.31 1.15
H -1.70 -1.12 4.03
H -1.58 0.55 3.41
H -0.71 -0.78 2.59
H 1.73 1.69 -0.10